Calculated positions (Å) and forces (eV/Å, ±0.009), a distorted molecule. Atoms in the order of the SMILES, hydrogens last

# NC[C@H](Cc1cccs1)c1ccc(F)cc1

Energy above the relaxed shape: 1.446 eV

30
positions, forces
N 1.673 -1.329 2.768 -0.020 -0.005 -0.007
C 0.415 -1.701 2.130 0.010 0.025 0.042
C -0.121 -0.537 1.305 -0.016 0.096 0.067
C -1.513 -0.877 0.743 -0.002 -0.007 -0.006
C -2.114 0.252 -0.030 -0.005 0.021 0.000
C -2.210 0.393 -1.386 -0.001 0.007 -0.025
C -2.760 1.644 -1.785 0.022 -0.029 0.024
C -3.066 2.438 -0.719 -0.017 0.021 0.017
S -2.693 1.666 0.765 -0.001 0.010 0.001
C 0.822 -0.141 0.194 -0.574 -0.084 0.766
C 1.243 1.180 0.058 -0.010 0.069 0.060
C 2.074 1.572 -0.987 0.180 0.855 0.042
C 2.480 0.615 -1.898 0.750 5.311 0.775
F 3.281 0.981 -2.913 -0.245 -0.667 0.120
C 2.020 -0.564 -1.653 3.954 -7.921 -8.373
C 1.257 -1.076 -0.748 -3.147 -0.208 4.385
H 2.376 -1.143 2.065 0.008 0.000 0.002
H 2.020 -2.087 3.340 0.002 0.001 -0.006
H 0.490 -2.591 1.492 0.000 -0.027 -0.014
H -0.307 -1.932 2.915 0.014 0.001 -0.023
H -0.220 0.318 1.977 -0.026 -0.001 0.028
H -2.167 -1.166 1.569 0.011 0.001 -0.008
H -1.436 -1.740 0.078 -0.002 0.000 0.005
H -1.884 -0.373 -2.074 -0.005 -0.005 -0.003
H -2.916 1.938 -2.810 -0.006 0.007 -0.017
H -3.499 3.425 -0.723 0.009 -0.023 -0.003
H 0.909 1.917 0.776 0.006 -0.020 -0.017
H 2.402 2.594 -1.100 -0.049 0.091 0.096
H 2.429 -1.423 -2.534 -1.068 2.419 2.369
H 0.942 -2.108 -0.671 0.229 0.062 -0.297